**Conformers (calculated, isolated molecules, atoms numbered as in the SMILES, hydrogens last, from a machine-learned potential, ±0.4 kJ/mol)**

**C=CC(=C)Oc1ccccc1**

conformer	shape	energy above the lowest (kJ/mol)
1	C1-C2-C3-C4 -179°; C2-C3-O5-C6 -180°; C3-O5-C6-C7 -91°	0.00
2	C1-C2-C3-C4 175°; C2-C3-O5-C6 -76°; C3-O5-C6-C7 167°	4.25
3	C1-C2-C3-C4 -26°; C2-C3-O5-C6 178°; C3-O5-C6-C7 95°	11.29
4	C1-C2-C3-C4 31°; C2-C3-O5-C6 54°; C3-O5-C6-C7 -154°	12.64
5	C1-C2-C3-C4 23°; C2-C3-O5-C6 -65°; C3-O5-C6-C7 -22°	16.29

**C=CC(=C)[Si](C)(C)C**

conformer	shape	energy above the lowest (kJ/mol)
1	C1-C2-C3-C4 180°; C2-C3-Si5-C6 -180°	0.00
2	C1-C2-C3-C4 44°; C2-C3-Si5-C6 -59°	7.19

**C=CC(=C)c1ccc(C(F)(F)F)cc1**

conformer	shape	energy above the lowest (kJ/mol)
1	C1-C2-C3-C4 -180°; C2-C3-C5-C6 89°; C7-C8-C9-F10 151°	0.00
2	C1-C2-C3-C4 -39°; C2-C3-C5-C6 -33°; C7-C8-C9-F10 -45°	3.26

**C=CC(=C)c1ccc(N)cc1**

conformer	shape	energy above the lowest (kJ/mol)
1	C1-C2-C3-C4 -180°; C2-C3-C5-C6 -90°; C7-C8-N9-H19 -27°	0.00
2	C1-C2-C3-C4 -41°; C2-C3-C5-C6 -31°; C7-C8-N9-H19 -156°	1.75

**C=C/C=C/C(=C)C#N**

conformer	shape	energy above the lowest (kJ/mol)
1	C1-C2-C3-C4 -180°; C3-C4-C5-C6 -180°	0.00
2	C1-C2-C3-C4 -30°; C3-C4-C5-C6 180°	12.87
3	C1-C2-C3-C4 -180°; C3-C4-C5-C6 -29°	14.25
4	C1-C2-C3-C4 -32°; C3-C4-C5-C6 -32°	26.53

15
C=C/C=C/C(=C)C#N conformer 1, 0.00 kJ/mol
C -0.963 -2.941 -0.706
C -0.043 -2.055 -0.303
C -0.310 -0.637 -0.182
C 0.614 0.254 0.221
C 0.375 1.684 0.351
C 1.313 2.559 0.755
C -0.942 2.169 0.025
N -2.009 2.526 -0.245
H -0.735 -3.993 -0.786
H -1.965 -2.624 -0.963
H 0.955 -2.393 -0.049
H -1.308 -0.295 -0.433
H 1.614 -0.080 0.473
H 1.100 3.613 0.840
H 2.305 2.211 1.002

15
C=C/C=C/C(=C)C#N conformer 2, 12.87 kJ/mol
C -1.255 2.394 -0.886
C -0.216 2.196 -0.069
C 0.431 0.906 0.162
C -0.200 -0.278 0.099
C 0.452 -1.565 0.305
C -0.197 -2.740 0.246
C 1.864 -1.559 0.586
N 2.999 -1.525 0.813
H -1.674 1.588 -1.474
H -1.696 3.373 -0.998
H 0.208 3.044 0.455
H 1.484 0.922 0.420
H -1.264 -0.318 -0.100
H -1.256 -2.764 0.037
H 0.318 -3.674 0.403

15
C=C/C=C/C(=C)C#N conformer 3, 14.25 kJ/mol
C 1.065 2.168 2.006
C 0.239 1.160 1.698
C 0.279 0.464 0.428
C -0.550 -0.545 0.114
C -0.543 -1.237 -1.181
C -0.181 -0.683 -2.350
C -0.981 -2.608 -1.168
N -1.342 -3.708 -1.130
H 1.813 2.510 1.304
H 1.010 2.669 2.961
H -0.505 0.833 2.415
H 1.032 0.782 -0.286
H -1.261 -0.902 0.849
H 0.102 0.358 -2.398
H -0.176 -1.261 -3.261

15
C=C/C=C/C(=C)C#N conformer 4, 26.53 kJ/mol
C 0.427 2.717 -0.729
C 0.344 2.107 0.458
C 0.250 0.659 0.642
C -0.351 -0.176 -0.220
C -0.374 -1.634 -0.048
C 0.602 -2.352 0.529
C -1.534 -2.317 -0.560
N -2.475 -2.841 -0.984
H 0.463 2.154 -1.652
H 0.475 3.793 -0.799
H 0.367 2.706 1.360
H 0.669 0.252 1.555
H -0.881 0.223 -1.077
H 1.505 -1.869 0.871
H 0.510 -3.420 0.653

**C=C/C=C\C(=C)C#N**

conformer	shape	energy above the lowest (kJ/mol)
1	C1-C2-C3-C4 -179°; C3-C4-C5-C6 178°	0.00
2	C1-C2-C3-C4 175°; C3-C4-C5-C6 -43°	6.74
3	C1-C2-C3-C4 -45°; C3-C4-C5-C6 164°	18.00
4	C1-C2-C3-C4 -48°; C3-C4-C5-C6 -49°	25.79
5	C1-C2-C3-C4 70°; C3-C4-C5-C6 -47°	31.07

15
C=C/C=C\C(=C)C#N conformer 1, 0.00 kJ/mol
C -2.444 0.738 -1.544
C -1.416 0.213 -0.864
C -0.408 1.061 -0.257
C 0.700 0.723 0.435
C 1.232 -0.591 0.780
C 2.385 -0.724 1.461
C 0.550 -1.802 0.405
N 0.023 -2.792 0.117
H -3.195 0.111 -1.999
H -2.549 1.809 -1.658
H -1.338 -0.860 -0.770
H -0.577 2.125 -0.385
H 1.318 1.534 0.799
H 2.780 -1.696 1.712
H 2.939 0.151 1.768

15
C=C/C=C\C(=C)C#N conformer 2, 6.74 kJ/mol
C 0.662 0.970 -2.584
C 0.414 0.381 -1.407
C 0.503 1.096 -0.146
C 0.186 0.627 1.074
C -0.402 -0.689 1.369
C -1.400 -1.265 0.682
C 0.124 -1.363 2.528
N 0.560 -1.881 3.468
H 0.916 2.020 -2.641
H 0.614 0.417 -3.510
H 0.163 -0.671 -1.379
H 0.902 2.102 -0.202
H 0.393 1.248 1.937
H -1.782 -2.234 0.966
H -1.852 -0.757 -0.156

15
C=C/C=C\C(=C)C#N conformer 3, 18.00 kJ/mol
C -0.212 1.320 -1.726
C 0.302 0.101 -1.906
C -0.078 -1.078 -1.127
C -0.237 -1.182 0.204
C 0.051 -0.201 1.253
C -0.458 -0.328 2.491
C 0.972 0.884 1.030
N 1.728 1.753 0.915
H 0.101 2.153 -2.337
H -0.956 1.510 -0.965
H 1.006 -0.063 -2.713
H -0.269 -1.977 -1.702
H -0.609 -2.123 0.589
H -0.217 0.377 3.271
H -1.125 -1.146 2.723

15
C=C/C=C\C(=C)C#N conformer 4, 25.79 kJ/mol
C -2.075 -0.149 0.269
C -1.513 -0.461 -0.901
C -0.205 -1.112 -1.056
C 0.953 -0.792 -0.462
C 1.202 0.369 0.417
C 0.865 1.633 0.129
C 1.916 0.093 1.636
N 2.488 -0.158 2.612
H -1.571 -0.342 1.206
H -3.056 0.302 0.311
H -2.070 -0.291 -1.815
H -0.184 -1.960 -1.732
H 1.810 -1.431 -0.633
H 1.094 2.439 0.809
H 0.347 1.860 -0.790